Computed conformers (isolated molecules, atoms numbered as in the SMILES, hydrogens last, ±0.1 kcal/mol)

C=C/C=C(/CC(C)=O)C(=O)c1ccc(Cl)cc1:

conformer,shape,ΔE (kcal/mol)
1,C1-C2-C3-C4 -178°; C3-C4-C5-C6 -121°; C4-C5-C6-C7 -171°; C3-C4-C9-O10 -133°; C4-C9-C11-C12 27°,0.00
2,C1-C2-C3-C4 179°; C3-C4-C5-C6 -90°; C4-C5-C6-C7 -130°; C3-C4-C9-O10 138°; C4-C9-C11-C12 -24°,1.57
3,C1-C2-C3-C4 179°; C3-C4-C5-C6 -60°; C4-C5-C6-C7 -83°; C3-C4-C9-O10 132°; C4-C9-C11-C12 -20°,1.86
4,C1-C2-C3-C4 179°; C3-C4-C5-C6 -115°; C4-C5-C6-C7 46°; C3-C4-C9-O10 71°; C4-C9-C11-C12 -166°,2.74

C=C/C=C(\CC(C)=O)C(=O)c1ccc(Cl)cc1:

conformer,shape,ΔE (kcal/mol)
1,C1-C2-C3-C4 179°; C3-C4-C5-C6 117°; C4-C5-C6-C7 169°; C3-C4-C9-O10 147°; C4-C9-C11-C12 -36°,0.00
2,C1-C2-C3-C4 -177°; C3-C4-C5-C6 -82°; C4-C5-C6-C7 -73°; C3-C4-C9-O10 -156°; C4-C9-C11-C12 -147°,0.60
3,C1-C2-C3-C4 -177°; C3-C4-C5-C6 -83°; C4-C5-C6-C7 -67°; C3-C4-C9-O10 -155°; C4-C9-C11-C12 37°,0.62

C=C/C=C(/CC(C)=O)C(C)=O:

conformer,shape,ΔE (kcal/mol)
1,C1-C2-C3-C4 -179°; C3-C4-C5-C6 -121°; C4-C5-C6-C7 -173°; C3-C4-C9-C10 38°,0.00
2,C1-C2-C3-C4 180°; C3-C4-C5-C6 -115°; C4-C5-C6-C7 -146°; C3-C4-C9-C10 1°,0.06
3,C1-C2-C3-C4 -179°; C3-C4-C5-C6 -73°; C4-C5-C6-C7 -78°; C3-C4-C9-C10 -19°,1.09
4,C1-C2-C3-C4 -39°; C3-C4-C5-C6 124°; C4-C5-C6-C7 175°; C3-C4-C9-C10 -56°,2.16
5,C1-C2-C3-C4 49°; C3-C4-C5-C6 100°; C4-C5-C6-C7 136°; C3-C4-C9-C10 32°,3.56